**Calculated reaction enthalpies from bond strengths (isolated molecules, 298.15 K, bond dissociation enthalpies in kcal/mol, from a machine-learned potential, ±0.6 kcal/mol)**

O=C(O)C(=O)Cc1ccco1 + ClCl → O=C(O)Cl + O=C(Cl)Cc1ccco1: ΔH -29.3 kcal/mol
  broken: C-C in O=C(O)C(=O)Cc1ccco1 81.2, Cl-Cl in ClCl 57.8
  formed: C-Cl in O=C(O)Cl 84.1, C-Cl in O=C(Cl)Cc1ccco1 84.2

C#CCC(=O)C=CCC(=O)O + Br → C#CBr + CC(=O)C=CCC(=O)O: ΔH 13.1 kcal/mol
  broken: C-C in C#CCC(=O)C=CCC(=O)O 117.7, Br-H in Br 87.2
  formed: C-Br in C#CBr 95.3, C-H in CC(=O)C=CCC(=O)O 96.5

C#CCC(=O)C=CCC(F)(F)F + O → C#CO + CC(=O)C=CCC(F)(F)F: ΔH 17.4 kcal/mol
  broken: C-C in C#CCC(=O)C=CCC(F)(F)F 117.4, O-H in O 118.6
  formed: C-O in C#CO 122.4, C-H in CC(=O)C=CCC(F)(F)F 96.2

C#CCC(=O)C=CCC1CC1 + CCl → CC(=O)C=CCC1CC1 + C#CCCl: ΔH 1.0 kcal/mol
  broken: C-C in C#CCC(=O)C=CCC1CC1 70.8, C-Cl in CCl 83.6
  formed: C-C in CC(=O)C=CCC1CC1 83.8, C-Cl in C#CCCl 69.6